**Computed electron affinities of radicals (gas phase, 298.15 K, ±2 kJ/mol)**

| radical | anion | electron affinity (kJ/mol) |
| --- | --- | --- |
| C=CC(=O)CC[NH] | C=CC(=O)CC[NH-] | 112.8 |
| N#C[C](CC(F)(F)F)C1CCC1 | N#C[C-](CC(F)(F)F)C1CCC1 | 178.5 |
| C=CC(=O)[CH]CN | C=CC(=O)[CH-]CN | 207.3 |
| [CH2]C(=O)Nc1cc(OC(C)=O)on1 | [CH2-]C(=O)Nc1cc(OC(C)=O)on1 | 218.3 |
| CC(C)(C)c1cccc([S])c1 | CC(C)(C)c1cccc([S-])c1 | 226.4 |
| [CH2]C(=O)Oc1cc(NC(C)=O)no1 | [CH2-]C(=O)Oc1cc(NC(C)=O)no1 | 267.9 |
| CC(=O)[N]c1cc(OC(C)=O)on1 | CC(=O)[N-]c1cc(OC(C)=O)on1 | 316.4 |
| C=Cc1ccc2c(c1)[N]C(Cl)=N2 | C=Cc1ccc2nc(Cl)[n-]c2c1 | 330.4 |